Computed isomers (isolated molecules, 298.15 K)

C7H15FOSi (±0.02 eV)

isomer	enthalpy above the lowest of these (eV)
C[Si](C)(C)C/C(O)=C/CF	0.516
C[Si](C)(C)C[C@H](C=O)CF	0.451
C[Si](C)(C)CC(=O)CCF	0.000

C5H12BO3P (±0.009 eV)

isomer	enthalpy above the lowest of these (eV)
CP(C)[C@H](O)/C=C/B(O)O	0.003
CP(C)[C@H](O)/C=C\B(O)O	0.000